**Conformers, computed (gas phase, atoms numbered as in the SMILES, hydrogens last, ±0.1 kcal/mol)**

C1C[C@@H]2CCO[C@H]3NC[C@]23C1:

| conformer | shape | energy above the lowest (kcal/mol) |
| --- | --- | --- |
| 1 | differs in other angles | 0.00 |
| 2 | differs in other angles | 2.75 |

C1C[C@@H]2CCOC[C@@H]2[C@@H](CC[C@@H]2NCCO2)C1:

| conformer | shape | energy above the lowest (kcal/mol) |
| --- | --- | --- |
| 1 | C8-C9-C10-C11 -163°; C9-C10-C11-C12 58°; C10-C11-C12-N13 41° | 0.00 |
| 2 | C8-C9-C10-C11 -161°; C9-C10-C11-C12 -179°; C10-C11-C12-N13 -65° | 0.19 |
| 3 | C8-C9-C10-C11 -172°; C9-C10-C11-C12 177°; C10-C11-C12-N13 -179° | 0.39 |
| 4 | C8-C9-C10-C11 64°; C9-C10-C11-C12 -176°; C10-C11-C12-N13 -179° | 0.70 |
| 5 | C8-C9-C10-C11 -69°; C9-C10-C11-C12 169°; C10-C11-C12-N13 -71° | 0.95 |

C1C[C@@H]2CCOC[C@@H]2[C@H](CC[C@H]2NCCO2)C1:

| conformer | shape | energy above the lowest (kcal/mol) |
| --- | --- | --- |
| 1 | C8-C9-C10-C11 53°; C9-C10-C11-C12 67°; C10-C11-C12-N13 174°; C4 on C3 equatorial; C7 on C8 axial; C10 on C9 equatorial; C2 on C3 axial; C9 on C8 equatorial | 0.00 |
| 2 | C8-C9-C10-C11 161°; C9-C10-C11-C12 178°; C10-C11-C12-N13 -179°; C4 on C3 equatorial; C7 on C8 axial; C10 on C9 equatorial; C2 on C3 axial; C9 on C8 equatorial | 0.09 |
| 3 | C8-C9-C10-C11 169°; C9-C10-C11-C12 -64°; C10-C11-C12-N13 82°; C4 on C3 equatorial; C7 on C8 axial; C10 on C9 equatorial; C2 on C3 axial; C9 on C8 equatorial | 0.69 |
| 4 | C8-C9-C10-C11 61°; C9-C10-C11-C12 -89°; C10-C11-C12-N13 -171°; C4 on C3 equatorial; C7 on C8 axial; C10 on C9 equatorial; C2 on C3 axial; C9 on C8 equatorial | 0.72 |
| 5 | C8-C9-C10-C11 166°; C9-C10-C11-C12 -74°; C10-C11-C12-N13 -48°; C4 on C3 equatorial; C7 on C8 axial; C10 on C9 equatorial; C2 on C3 axial; C9 on C8 equatorial | 0.86 |